Conformers, calculated (gas phase, atoms numbered as in the SMILES, hydrogens last, ±0.004 eV)

CC(=O)Nc1cccc(Cl)c1C:

conformer  shape                                ΔE (eV)
1          C1-C2-N4-C5 -178°; C2-N4-C5-C6 -2°   0.000
2          C1-C2-N4-C5 -171°; C2-N4-C5-C6 118°  0.041

CSc1cccc(C(=O)OCC(F)(F)F)c1:

conformer  shape                                                                                               ΔE (eV)
1          C1-S2-C3-C4 180°; C6-C7-C8-O9 177°; C7-C8-O10-C11 179°; C8-O10-C11-C12 177°; O10-C11-C12-F13 179°   0.000
2          C1-S2-C3-C4 -180°; C6-C7-C8-O9 1°; C7-C8-O10-C11 180°; C8-O10-C11-C12 -176°; O10-C11-C12-F13 61°    0.001
3          C1-S2-C3-C4 180°; C6-C7-C8-O9 -179°; C7-C8-O10-C11 178°; C8-O10-C11-C12 -102°; O10-C11-C12-F13 60°  0.015
4          C1-S2-C3-C4 0°; C6-C7-C8-O9 -180°; C7-C8-O10-C11 180°; C8-O10-C11-C12 179°; O10-C11-C12-F13 -180°   0.024
5          C1-S2-C3-C4 0°; C6-C7-C8-O9 -2°; C7-C8-O10-C11 -180°; C8-O10-C11-C12 179°; O10-C11-C12-F13 -180°    0.025

NN[C@@H]1SCC[C@@H](/N=C/NC(=O)c2c[nH]c(COCO)n2)C[C@@H]1S:

conformer  shape                                                                                                                                                           ΔE (eV)
1          H25-N1-N2-C3 -162°; N1-N2-C3-S4 -65°; C6-C7-N8-C9 -122°; N8-C9-N10-C11 -179°; C9-N10-C11-O12 0°                                                                 0.000
2          H25-N1-N2-C3 -141°; N1-N2-C3-S4 -159°; C6-C7-N8-C9 111°; N8-C9-N10-C11 -179°; C9-N10-C11-O12 -1°                                                                0.037
3          H25-N1-N2-C3 -36°; N1-N2-C3-S4 60°; C6-C7-N8-C9 127°; N8-C9-N10-C11 -179°; C9-N10-C11-O12 -1°                                                                   0.097
4          H25-N1-N2-C3 -34°; N1-N2-C3-S4 59°; C6-C7-N8-C9 -121°; N8-C9-N10-C11 2°; C9-N10-C11-O12 0°; hydrogen bond N10-H···N21 2.20 Å; hydrogen bond N15-H···O20 2.02 Å  0.154
5          H25-N1-N2-C3 -173°; N1-N2-C3-S4 -122°; C6-C7-N8-C9 -125°; N8-C9-N10-C11 4°; C9-N10-C11-O12 -1°; hydrogen bond N10-H···N21 2.20 Å                                0.212

NN[C@@H]1SCC[C@@H](/N=C\NC(=O)c2c[nH]c(COCO)n2)C[C@@H]1S:

conformer  shape                                                                                                                                                              ΔE (eV)
1          H25-N1-N2-C3 -163°; N1-N2-C3-S4 -59°; C6-C7-N8-C9 -153°; N8-C9-N10-C11 178°; C9-N10-C11-O12 179°                                                                   0.000
2          H25-N1-N2-C3 79°; N1-N2-C3-S4 -62°; C6-C7-N8-C9 -119°; N8-C9-N10-C11 54°; C9-N10-C11-O12 -11°; hydrogen bond N10-H···N21 2.22 Å; hydrogen bond N15-H···O20 2.02 Å  0.036
3          H25-N1-N2-C3 81°; N1-N2-C3-S4 -70°; C6-C7-N8-C9 -151°; N8-C9-N10-C11 177°; C9-N10-C11-O12 -5°; hydrogen bond N15-H···O20 1.99 Å                                    0.052
4          H25-N1-N2-C3 -34°; N1-N2-C3-S4 -81°; C6-C7-N8-C9 -152°; N8-C9-N10-C11 -179°; C9-N10-C11-O12 159°; hydrogen bond O20-H···N21 2.27 Å                                 0.103